Bonds broken and formed, calculated (gas phase, 298.15 K, bond dissociation enthalpies in kJ/mol, from a machine-learned potential, ±3 kJ/mol)

COP(=O)(Cc1ccc(Cl)cc1)OC + ClCl → COP(=O)(Cc1ccc(Cl)cc1)OCCl + Cl: ΔH -119.8 kJ/mol
  broken: C-H in COP(=O)(Cc1ccc(Cl)cc1)OC 416.4, Cl-Cl in ClCl 242.0
  formed: C-Cl in COP(=O)(Cc1ccc(Cl)cc1)OCCl 347.1, H-Cl in Cl 431.1

COC(=O)C1CCC(=O)C(C(=O)O)C1 + O → O=C(O)C1CCC(=O)C(C(=O)O)C1 + CO: ΔH 20.9 kJ/mol
  broken: C-O in COC(=O)C1CCC(=O)C(C(=O)O)C1 421.8, O-H in O 496.4
  formed: C-O in O=C(O)C1CCC(=O)C(C(=O)O)C1 459.2, O-H in CO 438.1

CSC1CCC(c2ccccc2)C1 + ClCl → Cl + CSC1CC(c2ccccc2)CC1Cl: ΔH -135.7 kJ/mol
  broken: H-C in CSC1CCC(c2ccccc2)C1 402.3, Cl-Cl in ClCl 242.0
  formed: H-Cl in Cl 431.1, C-Cl in CSC1CC(c2ccccc2)CC1Cl 348.9